# Tautomeric equilibria, computed (isolated molecules, 298.15 K, from a machine-learned potential, ±0.4 kcal/mol)

tautomer A: tautomer B; ΔH (A to B) (kcal/mol); ΔG (A to B) (kcal/mol)
C=C(O)N(C)CCCl: CC(=O)N(C)CCCl; -24.8; -25.4
C=C(O)N(C)CCO: CC(=O)N(C)CCO; -24.6; -25.6
C=C(O)N(C)CCl: CC(=O)N(C)CCl; -21.9; -22.7
C=C(O)N(C)CF: CC(=O)N(C)CF; -23.3; -23.9
C=C(O)N(C)CN: CC(=O)N(C)CN; -22.9; -24.4
C=C(O)N(C)CN(C)C: CC(=O)N(C)CN(C)C; -20.8; -22.4
C=C(O)N(C)C[N+](=O)[O-]: CC(=O)N(C)C[N+](=O)[O-]; -22.6; -22.9
CC(=O)N(C)C=[N+]([O-])O: CC(=O)N(C)C[N+](=O)[O-]; -14.3; -13.7
C=C(O)N(C)C=[N+]([O-])O: CC(=O)N(C)C[N+](=O)[O-]; -36.3; -37.0
C=C(O)N(C)C[SiH3]: CC(=O)N(C)C[SiH3]; -25.2; -26.4